## Computed conformers (isolated molecules, atoms numbered as in the SMILES, hydrogens last, from a machine-learned potential, ±0.4 kJ/mol)

### C[C@@]1(C#N)N[C@@H]1Br

conformer  shape                    relative energy (kJ/mol)
1          differs in other angles  0.00
2          differs in other angles  7.19

### C[C@@]1(C#N)N[C@H]1Br

conformer  shape                    relative energy (kJ/mol)
1          differs in other angles  0.00
2          differs in other angles  5.28

### C[C@@]1(C#N)NCC[C@H]1N

conformer  shape               relative energy (kJ/mol)
1          C7-C8-N9-H19 63°    0.00
2          C7-C8-N9-H19 -174°  8.05
3          C7-C8-N9-H19 -170°  11.23
4          C7-C8-N9-H19 -56°   11.49

### C[C@@]1(C#N)SCCC[C@@]1(C#N)N[C@@H]1C[C@@H]2CCCS[C@H]2N1

conformer  shape                                                                                                                                                                relative energy (kJ/mol)
1          C8-C9-N12-C13 -61°; C9-N12-C13-C14 -155°; C1 on C2 axial; C3 on C2 equatorial; C10 on C9 axial; N12 on C9 equatorial; C14 on C15 equatorial; N21 on C20 equatorial   0.00
2          C8-C9-N12-C13 -58°; C9-N12-C13-C14 -145°; C1 on C2 axial; C3 on C2 equatorial; C10 on C9 axial; N12 on C9 equatorial; C14 on C15 equatorial; N21 on C20 equatorial   0.39
3          C8-C9-N12-C13 -171°; C9-N12-C13-C14 -175°; C1 on C2 axial; C3 on C2 equatorial; C10 on C9 axial; N12 on C9 equatorial; C14 on C15 equatorial; N21 on C20 equatorial  13.58
4          C8-C9-N12-C13 -59°; C9-N12-C13-C14 -143°                                                                                                                             22.80

### C[C@@]1(C#N)SCCC[C@@]1(C#N)N[C@H]1C[C@@H]2CCCS[C@@H]2N1

conformer  shape                                    relative energy (kJ/mol)
1          C8-C9-N12-C13 -76°; C9-N12-C13-C14 155°  0.00
2          C8-C9-N12-C13 -58°; C9-N12-C13-C14 92°   2.43
3          C8-C9-N12-C13 -139°; C9-N12-C13-C14 86°  9.56
4          C8-C9-N12-C13 -75°; C9-N12-C13-C14 -85°  13.74
5          C8-C9-N12-C13 -176°; C9-N12-C13-C14 63°  20.05

### C[C@@]1(C#N)SCCC[C@]1(C#N)N[C@@H]1C[C@H]2CCCS[C@@H]2N1

conformer  shape                                                                                                                                                               relative energy (kJ/mol)
1          C8-C9-N12-C13 38°; C9-N12-C13-C14 175°; C1 on C2 equatorial; C3 on C2 axial; C10 on C9 axial; N12 on C9 equatorial; C14 on C15 equatorial; N21 on C20 equatorial    0.00
2          C8-C9-N12-C13 173°; C9-N12-C13-C14 -146°; C1 on C2 equatorial; C3 on C2 axial; C10 on C9 axial; N12 on C9 equatorial; C14 on C15 equatorial; N21 on C20 equatorial  5.23
3          C8-C9-N12-C13 -19°; C9-N12-C13-C14 -163°; C1 on C2 equatorial; C3 on C2 axial; C10 on C9 axial; N12 on C9 equatorial; C14 on C15 equatorial; N21 on C20 equatorial  10.14